# Enthalpies of homolysis, computed (gas phase, 298.15 K, ±0.5 kcal/mol)

## CC(=O)OC(N)C(=O)OCCO

{"bond": "C-C", "radicals_formed": "methyl radical ([CH3]) + NC(O[C]=O)C(=O)OCCO", "enthalpy_of_homolysis_kcal_per_mol": 95.1}
{"bond": "C-O", "radicals_formed": "acetyl radical (C[C]=O) + NC([O])C(=O)OCCO", "enthalpy_of_homolysis_kcal_per_mol": 101.8}
{"bond": "C-O", "radicals_formed": "CC([O])=O + N[CH]C(=O)OCCO", "enthalpy_of_homolysis_kcal_per_mol": 71.9}
{"bond": "C-N", "radicals_formed": "CC(=O)O[CH]C(=O)OCCO + amino radical ([NH2])", "enthalpy_of_homolysis_kcal_per_mol": 83.6}
{"bond": "C-C", "radicals_formed": "CC(=O)O[CH]N + O=[C]OCCO", "enthalpy_of_homolysis_kcal_per_mol": 87.9}
{"bond": "C-O", "radicals_formed": "CC(=O)OC(N)[C]=O + [O]CCO", "enthalpy_of_homolysis_kcal_per_mol": 100.9}
{"bond": "C-O", "radicals_formed": "CC(=O)OC(N)C([O])=O + [CH2]CO", "enthalpy_of_homolysis_kcal_per_mol": 91.5}
{"bond": "C-C", "radicals_formed": "[CH2]OC(=O)C(N)OC(C)=O + [CH2]O", "enthalpy_of_homolysis_kcal_per_mol": 88.0}
{"bond": "C-O", "radicals_formed": "[CH2]COC(=O)C(N)OC(C)=O + hydroxyl radical ([OH])", "enthalpy_of_homolysis_kcal_per_mol": 95.0}
{"bond": "C-H", "radicals_formed": "[CH2]C(=O)OC(N)C(=O)OCCO + hydrogen atom ([H])", "enthalpy_of_homolysis_kcal_per_mol": 98.8}
{"bond": "C-H", "radicals_formed": "CC(=O)O[C](N)C(=O)OCCO + hydrogen atom ([H])", "enthalpy_of_homolysis_kcal_per_mol": 84.7}
{"bond": "N-H", "radicals_formed": "CC(=O)OC([NH])C(=O)OCCO + hydrogen atom ([H])", "enthalpy_of_homolysis_kcal_per_mol": 102.5}
{"bond": "C-H", "radicals_formed": "CC(=O)OC(N)C(=O)O[CH]CO + hydrogen atom ([H])", "enthalpy_of_homolysis_kcal_per_mol": 100.4}
{"bond": "C-H", "radicals_formed": "CC(=O)OC(N)C(=O)OC[CH]O + hydrogen atom ([H])", "enthalpy_of_homolysis_kcal_per_mol": 92.5}
{"bond": "O-H", "radicals_formed": "CC(=O)OC(N)C(=O)OCC[O] + hydrogen atom ([H])", "enthalpy_of_homolysis_kcal_per_mol": 107.1}

## CC(=O)OC(N)C(=O)OCCc1ccccc1

{"bond": "C-C", "radicals_formed": "methyl radical ([CH3]) + NC(O[C]=O)C(=O)OCCc1ccccc1", "enthalpy_of_homolysis_kcal_per_mol": 93.6}
{"bond": "C-O", "radicals_formed": "acetyl radical (C[C]=O) + NC([O])C(=O)OCCc1ccccc1", "enthalpy_of_homolysis_kcal_per_mol": 101.1}
{"bond": "C-O", "radicals_formed": "CC([O])=O + N[CH]C(=O)OCCc1ccccc1", "enthalpy_of_homolysis_kcal_per_mol": 72.8}
{"bond": "C-N", "radicals_formed": "CC(=O)O[CH]C(=O)OCCc1ccccc1 + amino radical ([NH2])", "enthalpy_of_homolysis_kcal_per_mol": 84.8}
{"bond": "C-C", "radicals_formed": "CC(=O)O[CH]N + O=[C]OCCc1ccccc1", "enthalpy_of_homolysis_kcal_per_mol": 88.5}
{"bond": "C-O", "radicals_formed": "CC(=O)OC(N)[C]=O + [O]CCc1ccccc1", "enthalpy_of_homolysis_kcal_per_mol": 102.1}
{"bond": "C-O", "radicals_formed": "CC(=O)OC(N)C([O])=O + [CH2]Cc1ccccc1", "enthalpy_of_homolysis_kcal_per_mol": 92.4}
{"bond": "C-C", "radicals_formed": "[CH2]OC(=O)C(N)OC(C)=O + benzyl radical ([CH2]c1ccccc1)", "enthalpy_of_homolysis_kcal_per_mol": 79.5}
{"bond": "C-C", "radicals_formed": "[CH2]COC(=O)C(N)OC(C)=O + phenyl radical ([c]1ccccc1)", "enthalpy_of_homolysis_kcal_per_mol": 104.2}
{"bond": "C-H", "radicals_formed": "[CH2]C(=O)OC(N)C(=O)OCCc1ccccc1 + hydrogen atom ([H])", "enthalpy_of_homolysis_kcal_per_mol": 99.2}
{"bond": "C-H", "radicals_formed": "CC(=O)O[C](N)C(=O)OCCc1ccccc1 + hydrogen atom ([H])", "enthalpy_of_homolysis_kcal_per_mol": 86.9}
{"bond": "N-H", "radicals_formed": "CC(=O)OC([NH])C(=O)OCCc1ccccc1 + hydrogen atom ([H])", "enthalpy_of_homolysis_kcal_per_mol": 104.3}
{"bond": "C-H", "radicals_formed": "CC(=O)OC(N)C(=O)O[CH]Cc1ccccc1 + hydrogen atom ([H])", "enthalpy_of_homolysis_kcal_per_mol": 100.0}
{"bond": "C-H", "radicals_formed": "CC(=O)OC(N)C(=O)OC[CH]c1ccccc1 + hydrogen atom ([H])", "enthalpy_of_homolysis_kcal_per_mol": 89.4}
{"bond": "C-H", "radicals_formed": "CC(=O)OC(N)C(=O)OCCc1[c]cccc1 + hydrogen atom ([H])", "enthalpy_of_homolysis_kcal_per_mol": 112.2}
{"bond": "C-H", "radicals_formed": "CC(=O)OC(N)C(=O)OCCc1c[c]ccc1 + hydrogen atom ([H])", "enthalpy_of_homolysis_kcal_per_mol": 112.7}
{"bond": "C-H", "radicals_formed": "CC(=O)OC(N)C(=O)OCCc1cc[c]cc1 + hydrogen atom ([H])", "enthalpy_of_homolysis_kcal_per_mol": 113.0}

## CC(=O)OC(N)C(=O)OCCl

{"bond": "C-C", "radicals_formed": "methyl radical ([CH3]) + NC(O[C]=O)C(=O)OCCl", "enthalpy_of_homolysis_kcal_per_mol": 96.1}
{"bond": "C-O", "radicals_formed": "acetyl radical (C[C]=O) + NC([O])C(=O)OCCl", "enthalpy_of_homolysis_kcal_per_mol": 100.7}
{"bond": "C-O", "radicals_formed": "CC([O])=O + N[CH]C(=O)OCCl", "enthalpy_of_homolysis_kcal_per_mol": 71.3}
{"bond": "C-N", "radicals_formed": "CC(=O)O[CH]C(=O)OCCl + amino radical ([NH2])", "enthalpy_of_homolysis_kcal_per_mol": 82.5}
{"bond": "C-C", "radicals_formed": "CC(=O)O[CH]N + O=[C]OCCl", "enthalpy_of_homolysis_kcal_per_mol": 87.5}
{"bond": "C-O", "radicals_formed": "CC(=O)OC(N)[C]=O + [O]CCl", "enthalpy_of_homolysis_kcal_per_mol": 96.2}
{"bond": "C-O", "radicals_formed": "CC(=O)OC(N)C([O])=O + [CH2]Cl", "enthalpy_of_homolysis_kcal_per_mol": 86.1}
{"bond": "C-Cl", "radicals_formed": "[CH2]OC(=O)C(N)OC(C)=O + chlorine atom ([Cl])", "enthalpy_of_homolysis_kcal_per_mol": 82.0}
{"bond": "C-H", "radicals_formed": "[CH2]C(=O)OC(N)C(=O)OCCl + hydrogen atom ([H])", "enthalpy_of_homolysis_kcal_per_mol": 99.7}
{"bond": "C-H", "radicals_formed": "CC(=O)O[C](N)C(=O)OCCl + hydrogen atom ([H])", "enthalpy_of_homolysis_kcal_per_mol": 84.7}
{"bond": "N-H", "radicals_formed": "CC(=O)OC([NH])C(=O)OCCl + hydrogen atom ([H])", "enthalpy_of_homolysis_kcal_per_mol": 103.7}
{"bond": "C-H", "radicals_formed": "CC(=O)OC(N)C(=O)O[CH]Cl + hydrogen atom ([H])", "enthalpy_of_homolysis_kcal_per_mol": 98.3}

## CC(=O)OC(N)C(=O)OCN

{"bond": "C-C", "radicals_formed": "methyl radical ([CH3]) + NCOC(=O)C(N)O[C]=O", "enthalpy_of_homolysis_kcal_per_mol": 94.7}
{"bond": "C-O", "radicals_formed": "acetyl radical (C[C]=O) + NCOC(=O)C(N)[O]", "enthalpy_of_homolysis_kcal_per_mol": 100.1}
{"bond": "C-O", "radicals_formed": "CC([O])=O + N[CH]C(=O)OCN", "enthalpy_of_homolysis_kcal_per_mol": 70.6}
{"bond": "C-N", "radicals_formed": "CC(=O)O[CH]C(=O)OCN + amino radical ([NH2])", "enthalpy_of_homolysis_kcal_per_mol": 84.1}
{"bond": "C-C", "radicals_formed": "CC(=O)O[CH]N + NCO[C]=O", "enthalpy_of_homolysis_kcal_per_mol": 86.5}
{"bond": "C-O", "radicals_formed": "CC(=O)OC(N)[C]=O + NC[O]", "enthalpy_of_homolysis_kcal_per_mol": 100.4}
{"bond": "C-O", "radicals_formed": "CC(=O)OC(N)C([O])=O + [CH2]N", "enthalpy_of_homolysis_kcal_per_mol": 88.5}
{"bond": "C-N", "radicals_formed": "[CH2]OC(=O)C(N)OC(C)=O + amino radical ([NH2])", "enthalpy_of_homolysis_kcal_per_mol": 91.5}
{"bond": "C-H", "radicals_formed": "[CH2]C(=O)OC(N)C(=O)OCN + hydrogen atom ([H])", "enthalpy_of_homolysis_kcal_per_mol": 98.7}
{"bond": "C-H", "radicals_formed": "CC(=O)O[C](N)C(=O)OCN + hydrogen atom ([H])", "enthalpy_of_homolysis_kcal_per_mol": 86.6}
{"bond": "N-H", "radicals_formed": "CC(=O)OC([NH])C(=O)OCN + hydrogen atom ([H])", "enthalpy_of_homolysis_kcal_per_mol": 103.9}
{"bond": "C-H", "radicals_formed": "CC(=O)OC(N)C(=O)O[CH]N + hydrogen atom ([H])", "enthalpy_of_homolysis_kcal_per_mol": 98.8}
{"bond": "N-H", "radicals_formed": "CC(=O)OC(N)C(=O)OC[NH] + hydrogen atom ([H])", "enthalpy_of_homolysis_kcal_per_mol": 103.7}